**Reaction thermochemistry (calculated, isolated molecules, 298.15 K, machine-learned potential, ±0.5 kcal/mol)**

reaction	type	heat of reaction (kcal/mol)	ΔG (kcal/mol)
[N-]=[N+]=NC(=O)CCBr + [H][H] = NC(=O)CCBr + N#N	reduction of the azide with hydrogen	-83.5	-85.2